Calculated bond dissociation enthalpy by substituent (isolated molecules, 298.15 K, machine-learned potential, ±2 kJ/mol):

substituent,molecule,product,bond dissociation enthalpy (kJ/mol)
H,CP(C)c1ccno1,CP(C)c1[c]cno1 + [H],507.9
mercapto,CP(C)c1cc(S)no1,CP(C)c1[c]c(S)no1 + [H],509.4
methoxy,COc1cc(P(C)C)on1,COc1[c]c(P(C)C)on1 + [H],511.1
difluoromethyl,CP(C)c1cc(C(F)F)no1,CP(C)c1[c]c(C(F)F)no1 + [H],512.6
chloro,CP(C)c1cc(Cl)no1,CP(C)c1[c]c(Cl)no1 + [H],512.7
methoxycarbonyl,COC(=O)c1cc(P(C)C)on1,COC(=O)c1[c]c(P(C)C)on1 + [H],513.5
carbamoyl,CP(C)c1cc(C(N)=O)no1,CP(C)c1[c]c(C(N)=O)no1 + [H],514.7